Computed heats of reaction (isolated molecules, 298.15 K, machine-learned potential, ±0.03 eV)

reaction,ΔH (eV)
CC(=O)c1ccccc1C(C)C + methane (C) -> ethane (CC) + CC(C)c1ccccc1C=O,0.314
CC(=O)c1ccccc1C(F)(F)F + chlorine (ClCl) -> CC(=O)c1cc(Cl)ccc1C(F)(F)F + hydrogen chloride (Cl),-1.234
CC(=O)c1ccccc1C(N)=O + hydrogen ([H][H]) -> CC(O)c1ccccc1C(N)=O,-0.745